Reaction enthalpies from bond strengths (calculated, gas phase, 298.15 K, bond dissociation enthalpies in kJ/mol, ±2 kJ/mol)

CC(=O)C(N)(O)CCC#N + CCl → C + CC(=O)C(N)(O)C(Cl)CC#N; broken H-C in CC(=O)C(N)(O)CCC#N 418.3, C-Cl in CCl 349.7; formed H-C in C 438.0, C-Cl in CC(=O)C(N)(O)C(Cl)CC#N 344.6; ΔH 768.0 - 782.6 = -14.6 kJ/mol

CCNc1nnsn1 + CCl → CCNC + Clc1nnsn1; broken N-C in CCNc1nnsn1 467.1, C-Cl in CCl 349.7; formed N-C in CCNC 339.8, C-Cl in Clc1nnsn1 405.5; ΔH 816.8 - 745.3 = 71.5 kJ/mol